Distorted molecules: calculated positions (Å) and forces (eV/Å, ±0.009); atoms in the order of the SMILES, hydrogens last

CC(=O)O[C@H](O)/C=C/C(=O)c1ccc(N)cc1

Energy above the relaxed shape: 6.835 eV

atom x y z Fx Fy Fz
C1 2.448 -5.729 0.359 8.015 3.616 -3.733
C2 2.738 -4.203 -0.289 -3.629 -4.637 1.974
O3 3.694 -3.853 -0.841 3.207 1.065 -1.441
O4 1.599 -3.503 -0.187 -0.817 -1.369 1.140
C5 1.603 -2.273 -0.770 9.708 -2.242 -4.156
O6 2.658 -1.470 -0.179 -3.642 0.637 0.024
C7 0.443 -1.708 -0.926 -10.781 6.150 3.312
C8 0.289 -0.412 -0.308 -5.967 -3.395 -2.545
C9 -1.245 0.196 -0.235 0.112 -5.261 -3.071
O10 -2.124 -0.634 -0.674 1.965 2.900 1.808
C11 -1.525 1.578 0.077 5.759 -1.274 -0.011
C12 -2.730 2.044 0.105 -7.691 2.306 0.150
C13 -3.038 3.448 0.379 -1.541 -1.058 1.048
C14 -2.023 4.409 0.659 -0.019 -9.819 -2.674
N15 -2.210 5.586 0.959 -5.525 9.203 1.254
C16 -0.777 3.815 0.555 4.322 0.738 0.738
C17 -0.456 2.488 0.306 0.921 0.776 -0.135
H18 3.465 -6.272 0.273 -2.236 0.563 0.197
H19 2.135 -5.535 1.250 -0.932 1.106 6.090
H20 1.627 -6.084 -0.018 -4.015 -2.497 -3.307
H21 1.885 -2.460 -2.020 0.173 0.158 2.804
H22 3.429 -1.885 -0.462 2.188 -1.058 -0.752
H23 -0.637 -2.366 -1.107 3.482 2.148 0.348
H24 0.962 0.292 -0.073 3.047 1.548 0.847
H25 -3.619 1.272 -0.117 2.033 2.005 0.653
H26 -4.113 3.740 0.693 1.664 -0.562 -1.075
H27 -3.314 5.939 0.792 4.429 -0.864 0.746
H28 -1.462 6.265 0.879 -0.537 -0.091 0.087
H29 0.143 4.456 0.813 -1.454 -0.690 -0.549
H30 0.678 2.288 0.227 -2.238 -0.100 0.229

N#CCCOCc1ccccc1

Energy above the relaxed shape: 10.709 eV

atom x y z Fx Fy Fz
N1 -1.601 2.642 1.991 -26.460 -5.744 16.744
C2 -0.779 2.821 1.459 26.703 5.457 -16.146
C3 0.475 3.106 0.799 -9.177 0.792 -9.192
C4 1.038 2.006 -0.005 -10.082 -6.594 1.044
O5 0.033 1.629 -1.123 1.420 0.499 0.207
C6 0.285 0.332 -1.917 -7.919 1.379 6.920
C7 -0.269 -0.797 -0.855 15.871 -2.823 -10.285
C8 0.821 -1.939 -0.943 -9.980 -2.613 8.131
C9 0.546 -3.155 0.162 -3.972 6.734 -3.833
C10 -0.813 -3.046 0.810 4.097 1.332 -0.988
C11 -1.467 -1.808 0.898 -2.060 -2.947 1.570
C12 -1.095 -0.779 0.018 -10.026 1.501 7.795
H13 1.236 3.156 1.260 9.241 2.603 7.826
H14 0.266 3.987 0.043 0.761 -1.356 1.781
H15 1.894 2.026 -0.375 7.545 1.498 -3.277
H16 1.059 1.015 0.629 -0.043 1.775 -0.628
H17 -0.622 0.330 -2.491 0.782 0.506 -1.929
H18 1.246 0.403 -2.116 4.143 -0.881 -1.874
H19 1.708 -1.888 -1.286 5.869 0.638 -3.058
H20 0.949 -4.068 -0.068 1.367 -2.100 0.135
H21 -0.988 -3.922 1.363 -1.088 -0.677 0.864
H22 -2.487 -1.818 1.586 2.861 0.564 -2.007
H23 -1.796 0.049 0.033 0.146 0.457 0.199

CS[C@H]1C(=O)NC(=O)[C@H]1C(F)(F)F

Energy above the relaxed shape: 3.092 eV

atom x y z Fx Fy Fz
C1 -0.753 2.576 -1.240 -4.320 -1.194 -1.050
S2 -0.816 1.449 0.212 0.329 0.894 -0.808
C3 -0.005 0.078 -0.612 -6.096 -3.453 2.128
C4 1.348 0.312 -0.771 0.729 -4.276 5.913
O5 1.855 0.929 -1.551 4.200 6.018 -7.514
N6 2.034 -0.315 0.236 -0.478 -4.006 3.807
C7 1.239 -1.343 0.990 2.217 2.269 2.655
O8 1.642 -1.845 2.096 -1.806 1.530 -4.893
C9 -0.173 -1.278 0.296 3.615 -1.600 0.555
C10 -1.243 -1.516 1.432 -0.589 2.697 -7.673
F11 -1.238 -2.682 1.851 -0.194 -3.323 1.643
F12 -2.381 -1.331 0.542 0.191 -0.479 1.982
F13 -1.297 -0.644 2.344 -0.095 1.330 1.792
H14 -1.395 3.451 -0.925 1.195 -0.661 -0.429
H15 -1.436 2.041 -2.122 1.864 1.294 2.129
H16 0.209 2.777 -1.635 0.841 0.374 0.017
H17 -0.540 -0.182 -1.506 -0.085 0.425 -0.691
H18 2.971 -0.183 0.621 -0.364 0.331 -0.878
H19 -0.050 -2.223 -0.409 -1.154 1.831 1.314

COCc1cc[nH]c(=O)c1

Energy above the relaxed shape: 0.513 eV

atom x y z Fx Fy Fz
C1 0.352 2.615 0.375 -1.595 -2.078 1.713
O2 1.433 1.921 -0.213 -0.335 0.086 0.236
C3 0.999 0.942 -1.131 -0.002 -0.043 -0.061
C4 0.272 -0.199 -0.466 0.013 -0.006 0.037
C5 0.864 -0.807 0.685 -0.003 0.002 -0.019
C6 0.217 -1.842 1.270 0.003 0.013 -0.010
N7 -0.968 -2.294 0.770 0.023 0.013 -0.002
C8 -1.619 -1.765 -0.342 -0.047 -0.022 -0.005
O9 -2.684 -2.232 -0.716 0.032 0.007 0.009
C10 -0.915 -0.653 -0.949 0.010 0.007 -0.024
H11 -0.275 3.082 -0.391 -0.113 -0.179 0.097
H12 0.779 3.386 1.009 -0.084 -0.146 0.120
H13 -0.394 1.820 1.104 2.124 2.351 -2.114
H14 1.903 0.566 -1.610 0.001 0.004 -0.001
H15 0.360 1.388 -1.900 -0.011 0.007 0.006
H16 1.796 -0.440 1.083 -0.003 -0.001 0.007
H17 0.590 -2.358 2.142 0.003 -0.004 0.006
H18 -1.445 -3.064 1.210 -0.013 -0.011 0.004
H19 -1.389 -0.201 -1.808 -0.002 0.001 0.003

CN(C)NC(=S)NCCl

Energy above the relaxed shape: 0.246 eV

atom x y z Fx Fy Fz
C1 -1.293 1.278 0.796 -2.035 0.570 -0.503
N2 -0.752 0.722 -0.440 1.179 0.131 1.429
C3 -1.405 1.197 -1.618 0.419 -0.422 -1.260
N4 -0.762 -0.667 -0.341 -0.670 0.016 -0.493
C5 0.291 -1.390 0.098 0.935 0.423 -0.262
S6 0.103 -2.985 0.544 0.133 0.459 -0.034
N7 1.487 -0.687 0.035 -1.101 -2.357 0.519
C8 2.643 -1.232 0.653 0.933 2.704 -0.970
Cl9 2.801 -0.710 2.365 0.015 -0.075 0.229
H10 -0.767 0.934 1.664 0.291 -0.369 0.237
H11 -2.418 1.044 0.898 1.422 0.076 -0.023
H12 -1.234 2.367 0.767 0.136 -0.066 -0.083
H13 -0.913 0.742 -2.505 -0.276 0.432 0.580
H14 -2.448 0.913 -1.655 -0.588 -0.038 0.054
H15 -1.323 2.281 -1.666 0.016 -0.038 0.011
H16 -1.664 -1.086 -0.200 -0.260 -0.384 0.073
H17 1.391 0.279 -0.165 0.086 0.860 -0.060
H18 2.640 -2.281 0.627 -0.088 -1.201 -0.052
H19 3.515 -0.771 0.125 -0.550 -0.722 0.612

C/N=C(/CCl)CCc1ccccc1

Energy above the relaxed shape: 10.273 eV

atom x y z Fx Fy Fz
C1 -0.022 -2.896 -1.715 -10.444 0.130 1.345
N2 -0.739 -1.502 -1.786 1.161 -2.294 -1.516
C3 0.023 -0.490 -1.809 -1.081 2.967 4.634
C4 -0.737 0.888 -1.697 -2.090 -8.912 -12.992
Cl5 0.080 1.533 -3.322 -0.463 0.651 1.161
C6 1.410 -0.240 -1.068 1.481 -0.250 -13.225
C7 1.389 -0.751 0.116 4.108 6.236 13.051
C8 0.572 0.116 1.240 1.534 5.230 -3.522
C9 -0.716 -0.152 1.560 -0.772 -6.041 -1.720
C10 -1.558 0.627 2.248 0.986 0.571 -0.693
C11 -1.192 1.878 2.438 0.391 6.492 3.711
C12 0.078 2.478 2.271 0.417 -8.808 -5.824
C13 0.915 1.645 1.277 1.837 -1.955 4.269
H14 -0.626 -3.315 -0.685 1.663 0.644 -2.797
H15 -0.414 -3.515 -2.568 1.235 0.689 0.879
H16 0.869 -2.747 -1.414 6.737 0.191 1.045
H17 -0.865 1.509 -1.058 0.241 7.462 8.317
H18 -1.897 0.793 -2.136 2.980 -0.341 1.150
H19 2.182 -0.922 -1.660 -1.139 1.292 0.559
H20 1.751 0.770 -1.388 -0.340 -0.517 1.234
H21 1.206 -1.557 0.562 -1.862 -7.896 1.219
H22 2.546 -0.623 0.778 -2.485 -0.176 -2.251
H23 -1.184 -1.186 1.198 1.292 1.887 0.905
H24 -2.494 0.388 2.517 -3.078 -1.294 0.670
H25 -1.873 2.592 3.002 0.386 -1.158 -0.722
H26 0.356 3.404 2.297 0.969 5.474 0.961
H27 2.142 1.877 1.106 -3.665 -0.275 0.155

CC(=O)C/C=C/C=N/CC(C)=O

Energy above the relaxed shape: 0.463 eV

atom x y z Fx Fy Fz
C1 -1.480 -2.395 -4.187 -0.009 0.021 -0.020
C2 -0.523 -1.510 -3.433 0.034 0.000 -0.011
O3 0.677 -1.649 -3.503 -0.030 -0.001 0.002
C4 -1.154 -0.414 -2.590 -0.002 0.001 -0.006
C5 -0.198 0.219 -1.637 -0.058 -0.007 0.064
C6 -0.460 0.428 -0.343 -0.084 -0.186 -0.585
C7 0.510 1.054 0.543 1.934 -1.095 -7.696
N8 0.274 1.235 1.678 -1.306 1.852 9.798
C9 1.292 1.879 2.562 -0.348 -0.429 -1.009
C10 1.648 1.076 3.806 -0.147 -0.161 -0.121
C11 0.567 0.234 4.422 0.019 0.032 0.003
O12 2.761 1.161 4.275 -0.069 0.046 -0.047
H13 -2.239 -1.798 -4.693 0.015 -0.011 0.009
H14 -1.996 -3.043 -3.479 -0.011 -0.010 0.013
H15 -0.937 -3.002 -4.904 0.001 -0.002 0.001
H16 -2.031 -0.807 -2.075 0.004 -0.001 0.003
H17 -1.530 0.331 -3.302 -0.002 -0.004 -0.005
H18 0.766 0.505 -2.041 0.012 0.011 0.003
H19 -1.405 0.140 0.099 -0.003 0.005 0.030
H20 1.469 1.344 0.100 0.175 -0.005 -0.336
H21 0.911 2.837 2.928 -0.164 -0.090 -0.147
H22 2.216 2.070 2.006 0.051 0.048 0.075
H23 0.298 -0.568 3.736 0.003 -0.007 -0.016
H24 -0.333 0.830 4.568 0.002 -0.002 0.002
H25 0.920 -0.173 5.364 -0.016 -0.004 -0.005

O=C(O)CC[C@H](O)CO

Energy above the relaxed shape: 5.213 eV

atom x y z Fx Fy Fz
O1 0.374 -1.504 -2.013 1.340 0.298 1.005
C2 1.390 -1.109 -1.474 1.541 2.587 0.174
O3 2.669 -1.488 -1.860 -3.187 -2.023 -2.385
C4 1.635 0.071 -0.419 2.538 -5.947 0.643
C5 0.545 0.828 -0.025 -6.081 1.229 -0.014
C6 -0.757 0.024 0.622 0.865 -0.163 -1.798
O7 -1.681 -0.537 -0.438 -12.342 14.270 21.416
C8 -1.528 0.977 1.558 -1.176 -3.826 0.709
O9 -2.758 0.177 2.060 7.181 9.185 11.804
H10 2.343 -2.077 -2.657 1.676 1.110 1.875
H11 2.554 0.573 -0.551 0.734 0.942 -1.461
H12 2.040 -0.498 0.470 -0.684 -0.124 -0.411
H13 0.166 1.362 -0.910 -0.352 -0.035 0.268
H14 0.806 1.599 0.644 0.423 0.802 1.090
H15 -0.396 -0.837 1.218 -0.078 0.393 -0.319
H16 -1.318 -0.889 -0.975 13.600 -12.581 -19.055
H17 -1.848 1.823 0.988 -0.166 0.818 0.257
H18 -0.902 1.095 2.482 -0.762 0.555 -1.089
H19 -3.013 -0.206 1.409 -5.071 -7.491 -12.709